Computed bond lengths and angles (gas phase, atoms numbered as in the SMILES, hydrogens last)

COC[C@@H]1N[C@@H]1c1cccs1

bond: length (Å)
- C1-O2: 1.409
- O2-C3: 1.409
- C3-C4: 1.496
- C4-N5: 1.470
- N5-C6: 1.477
- C6-C7: 1.480
- C7:C8: 1.369
- C8:C9: 1.422
- C9:C10: 1.365
- C10:S11: 1.712
- C6-C4: 1.482
- S11:C7: 1.722
- C1-H12: 1.086
- C1-H13: 1.094
- C1-H14: 1.094
- C3-H15: 1.097
- C3-H16: 1.098
- C4-H17: 1.082
- N5-H18: 1.017
- C6-H19: 1.082
- C8-H20: 1.080
- C9-H21: 1.079
- C10-H22: 1.077

angle: value (degrees)
- C1-O2-C3: 111.3
- O2-C3-C4: 107.9
- C3-C4-N5: 119.5
- C3-C4-C6: 120.3
- N5-C4-C6: 60.0
- C4-N5-C6: 60.4
- N5-C6-C7: 119.0
- N5-C6-C4: 59.6
- C7-C6-C4: 121.4
- C6-C7-C8: 127.4
- C6-C7-S11: 121.8
- C8-C7-S11: 110.8
- C7-C8-C9: 113.1
- C8-C9-C10: 112.2

COC[C@@H]1N[C@H]1c1cccs1

bond: length (Å)
- C1-O2: 1.409
- O2-C3: 1.408
- C3-C4: 1.501
- C4-N5: 1.463
- N5-C6: 1.474
- C6-C7: 1.476
- C7:C8: 1.367
- C8:C9: 1.423
- C9:C10: 1.365
- C10:S11: 1.714
- C6-C4: 1.483
- S11:C7: 1.721
- C1-H12: 1.086
- C1-H13: 1.094
- C1-H14: 1.094
- C3-H15: 1.098
- C3-H16: 1.097
- C4-H17: 1.083
- N5-H18: 1.015
- C6-H19: 1.082
- C8-H20: 1.079
- C9-H21: 1.079
- C10-H22: 1.076

angle: value (degrees)
- C1-O2-C3: 111.8
- O2-C3-C4: 109.1
- C3-C4-N5: 119.7
- C3-C4-C6: 120.9
- N5-C4-C6: 60.1
- C4-N5-C6: 60.6
- N5-C6-C7: 115.5
- N5-C6-C4: 59.3
- C7-C6-C4: 121.1
- C6-C7-C8: 128.0
- C6-C7-S11: 120.8
- C8-C7-S11: 111.1
- C7-C8-C9: 112.7
- C8-C9-C10: 112.6

COc1ccc([C@@H]2N[C@H]2C(C)(C)C)cc1

bond: length (Å)
- C1-O2: 1.414
- O2-C3: 1.360
- C3:C4: 1.390
- C4:C5: 1.396
- C5:C6: 1.389
- C6-C7: 1.484
- C7-N8: 1.479
- N8-C9: 1.465
- C9-C10: 1.517
- C10-C11: 1.528
- C10-C12: 1.525
- C10-C13: 1.527
- C6:C14: 1.400
- C14:C15: 1.382
- C15:C3: 1.397
- C9-C7: 1.482
- C1-H16: 1.091
- C1-H17: 1.091
- C1-H18: 1.085
- C4-H19: 1.079
- C5-H20: 1.083
- C7-H21: 1.082
- N8-H22: 1.015
- C9-H23: 1.087
- C11-H24: 1.091
- C11-H25: 1.090
- C11-H26: 1.092
- C12-H27: 1.089
- C12-H28: 1.090
- C12-H29: 1.090
- C13-H30: 1.091
- C13-H31: 1.091
- C13-H32: 1.091
- C14-H33: 1.083
- C15-H34: 1.080

angle: value (degrees)
- C1-O2-C3: 116.8
- O2-C3-C4: 124.7
- O2-C3-C15: 115.8
- C4-C3-C15: 119.6
- C3-C4-C5: 119.4
- C4-C5-C6: 121.8
- C5-C6-C7: 119.8
- C5-C6-C14: 117.8
- C7-C6-C14: 122.4
- C6-C7-N8: 120.5
- C6-C7-C9: 121.4
- N8-C7-C9: 59.3
- C7-N8-C9: 60.4
- N8-C9-C10: 117.8

COc1ccc([C@@H]2N[C@@H]2C(C)C)cc1

bond: length (Å)
- C1-O2: 1.413
- O2-C3: 1.361
- C3:C4: 1.396
- C4:C5: 1.383
- C5:C6: 1.399
- C6-C7: 1.487
- C7-N8: 1.471
- N8-C9: 1.468
- C9-C10: 1.504
- C10-C11: 1.523
- C10-C12: 1.523
- C6:C13: 1.387
- C13:C14: 1.396
- C14:C3: 1.391
- C9-C7: 1.489
- C1-H15: 1.092
- C1-H16: 1.091
- C1-H17: 1.085
- C4-H18: 1.081
- C5-H19: 1.083
- C7-H20: 1.084
- N8-H21: 1.012
- C9-H22: 1.087
- C10-H23: 1.092
- C11-H24: 1.092
- C11-H25: 1.090
- C11-H26: 1.090
- C12-H27: 1.089
- C12-H28: 1.092
- C12-H29: 1.090
- C13-H30: 1.081
- C14-H31: 1.079

angle: value (degrees)
- C1-O2-C3: 116.8
- O2-C3-C4: 115.7
- O2-C3-C14: 124.5
- C4-C3-C14: 119.7
- C3-C4-C5: 119.9
- C4-C5-C6: 121.1
- C5-C6-C7: 119.5
- C5-C6-C13: 118.4
- C7-C6-C13: 122.1
- C6-C7-N8: 117.6
- C6-C7-C9: 122.7
- N8-C7-C9: 59.5
- C7-N8-C9: 60.9
- N8-C9-C10: 116.9

COc1ccc([C@@H]2N[C@H]2C(C)C)cc1

bond: length (Å)
- C1-O2: 1.414
- O2-C3: 1.360
- C3:C4: 1.391
- C4:C5: 1.395
- C5:C6: 1.389
- C6-C7: 1.489
- C7-N8: 1.481
- N8-C9: 1.472
- C9-C10: 1.504
- C10-C11: 1.524
- C10-C12: 1.523
- C6:C13: 1.400
- C13:C14: 1.383
- C14:C3: 1.397
- C9-C7: 1.476
- C1-H15: 1.091
- C1-H16: 1.085
- C1-H17: 1.091
- C4-H18: 1.079
- C5-H19: 1.082
- C7-H20: 1.085
- N8-H21: 1.015
- C9-H22: 1.087
- C10-H23: 1.093
- C11-H24: 1.090
- C11-H25: 1.090
- C11-H26: 1.092
- C12-H27: 1.090
- C12-H28: 1.089
- C12-H29: 1.092
- C13-H30: 1.083
- C14-H31: 1.081

angle: value (degrees)
- C1-O2-C3: 116.9
- O2-C3-C4: 124.4
- O2-C3-C14: 115.7
- C4-C3-C14: 119.8
- C3-C4-C5: 119.4
- C4-C5-C6: 121.5
- C5-C6-C7: 121.4
- C5-C6-C13: 118.2
- C7-C6-C13: 120.4
- C6-C7-N8: 119.4
- C6-C7-C9: 120.7
- N8-C7-C9: 59.7
- C7-N8-C9: 60.0
- N8-C9-C10: 116.4

COc1ccc([C@@H]2N[C@H]2C)cc1

bond: length (Å)
- C1-O2: 1.413
- O2-C3: 1.362
- C3:C4: 1.395
- C4:C5: 1.384
- C5:C6: 1.397
- C6-C7: 1.484
- C7-N8: 1.476
- N8-C9: 1.467
- C9-C10: 1.500
- C6:C11: 1.389
- C11:C12: 1.394
- C12:C3: 1.392
- C9-C7: 1.484
- C1-H13: 1.092
- C1-H14: 1.091
- C1-H15: 1.085
- C4-H16: 1.080
- C5-H17: 1.083
- C7-H18: 1.085
- N8-H19: 1.014
- C9-H20: 1.084
- C10-H21: 1.091
- C10-H22: 1.090
- C10-H23: 1.090
- C11-H24: 1.081
- C12-H25: 1.079

angle: value (degrees)
- C1-O2-C3: 116.8
- O2-C3-C4: 115.8
- O2-C3-C12: 124.4
- C4-C3-C12: 119.7
- C3-C4-C5: 119.9
- C4-C5-C6: 121.1
- C5-C6-C7: 120.0
- C5-C6-C11: 118.5
- C7-C6-C11: 121.5
- C6-C7-N8: 117.4
- C6-C7-C9: 121.9
- N8-C7-C9: 59.4
- C7-N8-C9: 60.6
- N8-C9-C10: 120.0